**Computed tautomeric equilibria (gas phase, 298.15 K, machine-learned potential, ±0.3 kcal/mol)**

tautomer A: tautomer B, ΔH (A to B) (kcal/mol), ΔG (A to B) (kcal/mol), B at equilibrium (%)
OC1=C(C2CO2)CO1: O=C1OCC1C1CO1, -31.0, -30.6, >99
OC1=C(CCl)CO1: O=C1OCC1CCl, -31.6, -31.3, >99
OC1=C(CF)CO1: O=C1OCC1CF, -30.3, -29.5, >99
OC1=C(F)CO1: O=C1OCC1F, -36.1, -34.9, >99
OC1=COC1O: O=C1OCC1O, -33.4, -33.2, >99
OC1=C(O)OC1: O=C1OCC1O, -34.2, -33.5, >99
O=C1COC1O: O=C1OCC1O, -15.8, -15.6, >99
OC1OC=C1S: O=C1OCC1S, -30.2, -30.0, >99
OC1OCC1=S: O=C1OCC1S, -28.5, -28.3, >99
OC1=C(S)CO1: O=C1OCC1S, -27.8, -27.7, >99